Relaxed molecules, calculated positions (Å). Atoms in the order of the SMILES, hydrogens last

C1: at (2.91, 3.08, 1.59)
C2: at (1.83, 2.30, 1.52)
C3: at (1.73, 1.14, 0.58)
O4: at (0.58, 1.39, -0.26)
C5: at (0.60, 0.76, -1.46)
O6: at (1.55, 0.16, -1.88)
C7: at (-0.75, 0.83, -2.12)
C8: at (-1.48, -0.48, -1.84)
C9: at (-2.98, -0.59, -2.16)
C10: at (-3.13, -1.45, -0.89)
C11: at (-1.82, -0.84, -0.37)
C12: at (1.54, -0.16, 1.28)
C13: at (2.01, -1.41, 1.04)
C14: at (1.39, -2.26, 2.00)
C15: at (0.59, -1.46, 2.75)
O16: at (0.66, -0.18, 2.32)
H17: at (2.97, 3.90, 2.28)
H18: at (3.77, 2.90, 0.95)
H19: at (0.98, 2.48, 2.16)
H20: at (2.62, 1.07, -0.05)
H21: at (-0.60, 0.96, -3.19)
H22: at (-1.31, 1.67, -1.73)
H23: at (-0.93, -1.30, -2.30)
H24: at (-3.27, -1.01, -3.12)
H25: at (-3.47, 0.38, -2.03)
H26: at (-4.03, -1.32, -0.29)
H27: at (-3.01, -2.51, -1.12)
H28: at (-1.12, -1.47, 0.18)
H29: at (-2.00, 0.07, 0.21)
H30: at (2.70, -1.68, 0.25)
H31: at (1.53, -3.32, 2.13)
H32: at (-0.06, -1.65, 3.58)

Bonds of each atom but hydrogen, with their lengths:
C1: C2 1.33, H17 1.07, H18 1.09
C2: C1 1.33, C3 1.50, H19 1.08
C3: C2 1.50, O4 1.45, C12 1.49, H20 1.09
O4: C3 1.45, C5 1.36
C5: O4 1.36, O6 1.20, C7 1.50
O6: C5 1.20
C7: C5 1.50, C8 1.53, H21 1.09, H22 1.08
C8: C7 1.53, C9 1.54, C11 1.55, H23 1.09
C9: C8 1.54, C10 1.54, H24 1.09, H25 1.09
C10: C9 1.54, C11 1.54, H26 1.09, H27 1.09
C11: C8 1.55, C10 1.54, H28 1.09, H29 1.09
C12: C3 1.49, C13 1.36, O16 1.36
C13: C12 1.36, C14 1.42, H30 1.08
C14: C13 1.42, C15 1.36, H31 1.08
C15: C14 1.36, O16 1.35, H32 1.07
O16: C12 1.36, C15 1.35

Double bonds: C1=C2, C5=O6
Aromatic bonds: C12:C13, C12:O16, C13:C14, C14:C15, C15:O16

SMILES: C=C[C@H](OC(=O)CC1CCC1)c1ccco1


C1: at (1.23, -3.43, 0.27)
C2: at (1.44, -2.79, -0.88)
C3: at (1.97, -1.40, -1.01)
C4: at (2.45, -0.76, 0.28)
C5: at (3.12, 0.58, 0.00)
C6: at (2.55, 1.78, 0.69)
O7: at (4.06, 0.64, -0.76)
S8: at (0.74, -0.33, -1.86)
C9: at (-0.54, -0.34, -0.67)
C10: at (-1.46, 0.63, -0.57)
P11: at (-2.82, 0.49, 0.62)
C12: at (-4.25, 0.66, -0.52)
C13: at (-2.79, 2.20, 1.29)
H14: at (1.47, -2.99, 1.23)
H15: at (0.83, -4.43, 0.27)
H16: at (1.18, -3.27, -1.81)
H17: at (2.80, -1.39, -1.72)
H18: at (1.62, -0.64, 0.98)
H19: at (3.20, -1.41, 0.75)
H20: at (2.58, 1.64, 1.77)
H21: at (1.50, 1.89, 0.41)
H22: at (3.10, 2.68, 0.42)
H23: at (-0.59, -1.22, -0.03)
H24: at (-1.40, 1.50, -1.21)
H25: at (-4.13, 1.52, -1.18)
H26: at (-5.16, 0.79, 0.07)
H27: at (-4.35, -0.24, -1.12)
H28: at (-1.91, 2.34, 1.91)
H29: at (-3.67, 2.36, 1.91)
H30: at (-2.79, 2.95, 0.49)

Bonds of each atom but hydrogen, with their lengths:
C1: C2 1.33, H14 1.08, H15 1.08
C2: C1 1.33, C3 1.49, H16 1.08
C3: C2 1.49, C4 1.52, S8 1.84, H17 1.09
C4: C3 1.52, C5 1.52, H18 1.09, H19 1.10
C5: C4 1.52, C6 1.50, O7 1.21
C6: C5 1.50, H20 1.09, H21 1.09, H22 1.09
O7: C5 1.21
S8: C3 1.84, C9 1.75
C9: S8 1.75, C10 1.34, H23 1.09
C10: C9 1.34, P11 1.81, H24 1.08
P11: C10 1.81, C12 1.84, C13 1.84
C12: P11 1.84, H25 1.09, H26 1.09, H27 1.09
C13: P11 1.84, H28 1.09, H29 1.09, H30 1.10

Double bonds: C1=C2, C5=O7, C9=C10

SMILES: C=C[C@H](CC(C)=O)S/C=C/P(C)C


C1: at (-3.57, -3.01, -0.64)
O2: at (-3.24, -2.03, 0.33)
C3: at (-1.92, -1.72, 0.46)
C4: at (-1.62, -0.76, 1.43)
C5: at (-0.31, -0.38, 1.64)
C6: at (0.73, -0.93, 0.88)
C7: at (2.14, -0.48, 1.11)
O8: at (2.27, 0.93, 0.85)
C9: at (2.42, 1.35, -0.41)
S10: at (2.64, 0.39, -1.71)
C11: at (2.29, 2.84, -0.48)
C12: at (0.93, 3.23, -1.06)
N13: at (-0.14, 2.81, -0.18)
C14: at (0.42, -1.88, -0.08)
C15: at (-0.90, -2.28, -0.30)
H16: at (-3.28, -2.69, -1.64)
H17: at (-3.09, -3.96, -0.41)
H18: at (-4.65, -3.12, -0.59)
H19: at (-2.43, -0.33, 2.01)
H20: at (-0.08, 0.37, 2.39)
H21: at (2.43, -0.57, 2.16)
H22: at (2.84, -1.03, 0.48)
H23: at (2.40, 3.26, 0.52)
H24: at (3.08, 3.22, -1.13)
H25: at (0.87, 2.82, -2.08)
H26: at (0.90, 4.32, -1.14)
H27: at (-1.03, 3.12, -0.54)
H28: at (-0.19, 1.79, -0.14)
H29: at (1.21, -2.29, -0.69)
H30: at (-1.11, -3.02, -1.06)

Bonds of each atom but hydrogen, with their lengths:
C1: O2 1.42, H16 1.09, H17 1.09, H18 1.09
O2: C1 1.42, C3 1.36
C3: O2 1.36, C4 1.40, C15 1.39
C4: C3 1.40, C5 1.38, H19 1.09
C5: C4 1.38, C6 1.40, H20 1.09
C6: C5 1.40, C7 1.50, C14 1.39
C7: C6 1.50, O8 1.44, H21 1.09, H22 1.09
O8: C7 1.44, C9 1.34
C9: O8 1.34, S10 1.63, C11 1.50
S10: C9 1.63
C11: C9 1.50, C12 1.53, H23 1.09, H24 1.09
C12: C11 1.53, N13 1.45, H25 1.10, H26 1.09
N13: C12 1.45, H27 1.01, H28 1.02
C14: C6 1.39, C15 1.40, H29 1.08
C15: C3 1.39, C14 1.40, H30 1.08

Double bond: C9=S10
Aromatic bonds: C3:C4, C3:C15, C4:C5, C5:C6, C6:C14, C14:C15

SMILES: COc1ccc(COC(=S)CCN)cc1